Geometry, calculated (gas phase, Å, at the energy minimum):

29
C9H19N
H -1.709 0.095 0.184
C -0.625 0.121 2.024
H 1.399 -2.576 -0.771
H 1.826 0.510 -1.039
H 2.075 -1.650 -2.127
H -2.880 1.682 1.718
H 2.038 0.268 1.363
H -0.189 -1.806 1.175
C -0.259 -0.285 -2.511
N 0.268 -0.882 -1.295
H -1.471 -0.253 2.606
H -1.473 2.746 1.687
H 2.206 -1.307 0.629
H 0.516 0.245 -3.088
H -1.058 0.415 -2.285
H -0.115 0.863 2.649
H -0.299 1.809 -0.970
H -0.674 -1.070 -3.141
C -2.029 1.999 1.115
H 0.648 1.986 0.487
H 0.622 -2.644 -2.345
C 0.344 -1.013 1.702
C 1.141 -1.989 -1.648
H -2.413 2.486 0.218
C 1.489 -0.512 0.829
C -1.133 0.821 0.765
C 0.050 1.272 -0.088
H 0.739 -1.442 2.624
C 0.968 0.109 -0.469

Structure: C[C@@H]1CCC[C@@H](N(C)C)C1

52
C17H28FN3O2Si
N 0.633 -5.591 4.079
H -1.141 3.618 -3.237
H -1.218 -5.781 0.430
O 0.390 -6.201 2.788
H 3.209 1.743 0.700
H -0.311 -0.080 -2.351
H 2.476 3.127 -2.396
N -1.048 -1.639 0.043
C 0.423 2.430 -2.344
H 0.532 1.837 -3.262
H 0.875 -3.656 -0.264
H -1.976 1.323 -0.234
O 1.143 -1.164 -0.258
H 0.478 -6.029 0.053
H -1.975 -1.411 -0.269
H -0.721 0.646 1.830
H 2.952 3.392 0.129
C 0.103 -5.191 1.972
C 0.151 -4.029 2.661
H -1.305 3.573 0.825
Si 0.791 2.218 0.580
H -1.860 -3.254 0.985
H 0.804 -2.141 1.911
H -0.023 4.102 1.905
C -2.049 1.899 -2.327
C -0.123 -2.684 2.090
H -1.126 3.656 -1.488
C -0.161 -3.955 -0.113
C 0.298 1.023 1.933
C 1.466 3.538 -2.397
C -0.222 -5.346 0.533
H 1.377 4.216 -1.548
H -3.050 2.315 -2.215
H 2.761 3.011 1.840
N 0.485 -4.353 3.957
C -0.232 3.765 0.887
H 0.356 1.550 2.888
C -0.407 0.308 -1.326
H 1.597 0.973 -1.298
C 2.596 2.636 0.829
H 0.971 0.169 1.974
C -0.853 -2.894 0.756
C -1.806 0.891 -1.224
F -2.787 -0.113 -1.377
H 0.002 4.589 0.215
C -0.994 3.000 -2.349
H -0.738 -2.090 2.765
H 1.344 4.130 -3.304
C 0.620 1.450 -1.171
H -0.643 -3.982 -1.090
H -2.027 1.346 -3.269
C -0.033 -0.892 -0.449

Structure: C[C@@H]1CC[C@@H](F)[C@H](C(=O)N[C@H]2CCc3onnc3C2)[C@@H]1[Si](C)(C)C

19
C7H10N2
C 0.270 -1.581 -0.014
C -2.323 1.895 -0.265
H -0.547 -2.252 -0.228
H -2.958 2.276 0.522
C 1.163 0.585 -0.205
H -2.106 2.558 -1.093
C 1.193 -1.884 0.902
H 2.738 1.044 1.117
C -0.943 0.085 -1.294
H -2.050 0.015 0.616
H 2.653 -1.103 2.077
H 1.154 -2.809 1.453
H 1.024 1.596 -0.554
H -1.435 -0.756 -1.786
C -1.831 0.659 -0.228
C 2.088 0.288 0.708
H -0.748 0.839 -2.057
N 0.343 -0.406 -0.803
N 2.314 -1.048 1.130

Structure: C=CCN1C=CNC=C1

29
C15H9N3OS
C 2.610 -0.841 0.963
C 0.109 -2.044 -2.733
C 1.321 -0.388 1.218
C -0.709 -0.207 -1.888
H 0.623 -1.020 1.751
N -2.245 -1.496 1.249
N -1.225 2.322 -2.080
H 3.853 1.905 -0.584
C -1.578 0.720 0.917
S -0.505 -2.638 -1.252
H -0.509 2.459 1.289
N -0.071 -0.774 -2.959
C -1.635 -0.695 0.448
H 4.524 -0.376 0.108
C -1.029 -1.051 -0.838
C -0.425 1.407 1.043
C 1.863 1.719 0.184
H 0.590 -2.703 -3.438
O -2.282 -2.803 0.775
C 3.523 -0.021 0.306
C -1.001 1.191 -1.971
H 2.903 -1.830 1.283
H -2.775 -3.258 1.463
H 1.565 2.714 -0.122
H -4.838 2.335 1.564
C 0.929 0.893 0.818
C 3.147 1.262 -0.080
C -2.831 1.349 1.181
C -3.901 1.870 1.384

Structure: C#CC(=C/c1ccccc1)/C(=N/O)c1scnc1C#N

29
C15H9N3OS
H 1.986 1.985 -1.322
H 0.618 -0.528 -4.511
C -1.635 -0.092 0.756
H -0.121 -3.344 2.877
H 0.160 -2.335 -2.882
N -0.844 -1.924 1.935
C 0.810 -0.371 -3.459
C -1.783 1.217 0.353
C 1.336 0.840 -3.019
O 0.242 -2.512 2.563
N -0.143 3.174 0.777
C 1.301 0.037 -0.737
S -3.000 -0.991 0.226
H 2.412 0.902 0.930
H 1.518 0.840 5.202
C 1.542 0.306 0.684
C -0.867 2.288 0.599
C -3.647 0.437 -0.476
C 0.547 -1.384 -2.543
H -4.598 0.421 -0.986
C 0.744 -0.065 1.704
H 0.614 -1.985 -0.485
C 1.300 0.570 4.199
C -0.559 -0.751 1.493
C 1.066 0.270 3.053
C 1.589 1.040 -1.669
C 0.791 -1.184 -1.190
H 1.549 1.628 -3.727
N -2.931 1.512 -0.346

Structure: C#CC(=C/c1ccccc1)/C(=N\O)c1scnc1C#N

25
C10H5F3N6S
C 1.524 -1.309 -0.133
F 3.857 -1.359 0.144
N -2.593 -0.656 -0.652
C -3.094 0.231 0.191
C 2.780 -2.146 0.064
C 1.697 0.767 -3.394
N -0.513 0.646 2.657
S 2.204 -0.755 -2.822
C 1.055 1.451 -2.401
C 1.511 -0.383 -1.287
C -2.355 0.638 1.303
C -1.425 1.463 3.112
N -1.363 -1.170 -0.467
N 0.610 -1.441 0.733
H 0.642 2.442 -2.497
H 1.886 1.078 -4.406
F 2.728 -2.892 1.147
H -1.329 2.060 4.003
C -1.087 0.117 1.518
C -0.622 -0.798 0.566
H -3.375 2.066 2.518
F 2.956 -2.954 -0.993
N 0.950 0.796 -1.210
H -4.084 0.599 -0.038
N -2.560 1.507 2.344

Structure: FC(F)(F)/C(=N/c1nncc2[nH]cnc12)c1nccs1